Isomers of C6H13ClNP (computed, gas phase, 298.15 K, machine-learned potential, ±0.8 kJ/mol)

isomer: relative enthalpy (kJ/mol)
C/N=C(/CCCl)P(C)C: 0
C/N=C(\CCCl)P(C)C: 3